**Conformers (calculated, isolated molecules, atoms numbered as in the SMILES, hydrogens last, ±0.1 kcal/mol)**

C=CCc1cccc(C(C)(F)F)c1

conformer	shape	relative energy (kcal/mol)
1	C1-C2-C3-C4 1°; C2-C3-C4-C5 -91°; C7-C8-C9-C10 89°	0.00
2	C1-C2-C3-C4 0°; C2-C3-C4-C5 89°; C7-C8-C9-C10 91°	0.08
3	C1-C2-C3-C4 120°; C2-C3-C4-C5 -69°; C7-C8-C9-C10 86°	0.22
4	C1-C2-C3-C4 120°; C2-C3-C4-C5 117°; C7-C8-C9-C10 88°	0.23
5	C1-C2-C3-C4 -120°; C2-C3-C4-C5 79°; C7-C8-C9-C10 89°	0.27

Oc1cccc2ccc(C(F)(F)F)cc12

conformer	shape	relative energy (kcal/mol)
1	H16-O1-C2-C3 -1°; C8-C9-C10-F11 59°	0.00
2	H16-O1-C2-C3 -178°; C8-C9-C10-F11 59°	1.60

CC(C)(C)c1cccnc1-c1ccccc1

conformer	shape	relative energy (kcal/mol)
1	C1-C2-C5-C6 -125°; N9-C10-C11-C12 82°	0.00
2	C1-C2-C5-C6 133°; N9-C10-C11-C12 -78°	0.05